## Bond dissociation enthalpy by substituent, computed (isolated molecules, 298.15 K, ±2 kJ/mol)

substituent: molecule | product | bond dissociation enthalpy (kJ/mol)
dimethylphosphino: CP(C)c1ncccn1 | CP(C)c1n[c]ccn1 + [H] | 444
tert-butyl: CC(C)(C)c1ncccn1 | CC(C)(C)c1n[c]ccn1 + [H] | 442
hydroxy: Oc1ncccn1 | Oc1n[c]ccn1 + [H] | 448
4-cyanophenyl: N#Cc1ccc(-c2ncccn2)cc1 | N#Cc1ccc(-c2n[c]ccn2)cc1 + [H] | 446
4-aminophenyl: Nc1ccc(-c2ncccn2)cc1 | Nc1ccc(-c2n[c]ccn2)cc1 + [H] | 442
isopropenyl: C=C(C)c1ncccn1 | C=C(C)c1n[c]ccn1 + [H] | 442
bromo: Brc1ncccn1 | Brc1n[c]ccn1 + [H] | 450
2-hydroxyethyl: OCCc1ncccn1 | OCCc1n[c]ccn1 + [H] | 445

hydroxymethyl: COC(=O)CCCCCO | [CH2]CCC(=O)OC + [CH2]CO | 383
vinyl: C=CCCCCC(=O)OC | [CH2]C=C + [CH2]CCC(=O)OC | 313
carboxy: COC(=O)CCCCC(=O)O | [CH2]CCC(=O)OC + [CH2]C(=O)O | 362
acetamido: COC(=O)CCCCNC(C)=O | [CH2]CCC(=O)OC + [CH2]NC(C)=O | 354
mercapto: COC(=O)CCCCS | [CH2]CCC(=O)OC + [CH2]S | 350
cyano: COC(=O)CCCCC#N | [CH2]CCC(=O)OC + [CH2]C#N | 353
fluoro: COC(=O)CCCCF | [CH2]CCC(=O)OC + [CH2]F | 388
hydroxy: COC(=O)CCCCO | [CH2]CCC(=O)OC + [CH2]O | 363

acetoxy: CC(=O)CCc1cccc(OC(C)=O)c1 | [CH2]CC(C)=O + CC(=O)Oc1c[c]ccc1 | 435
cyano: CC(=O)CCc1cccc(C#N)c1 | [CH2]CC(C)=O + N#Cc1c[c]ccc1 | 437
H: CC(=O)CCc1ccccc1 | [CH2]CC(C)=O + [c]1ccccc1 | 431
carboxy: CC(=O)CCc1cccc(C(=O)O)c1 | [CH2]CC(C)=O + O=C(O)c1c[c]ccc1 | 435
chloro: CC(=O)CCc1cccc(Cl)c1 | [CH2]CC(C)=O + Clc1c[c]ccc1 | 433
dimethylphosphino: CC(=O)CCc1cccc(P(C)C)c1 | [CH2]CC(C)=O + CP(C)c1c[c]ccc1 | 431
methylsulfonyl: CC(=O)CCc1cccc(S(C)(=O)=O)c1 | [CH2]CC(C)=O + CS(=O)(=O)c1c[c]ccc1 | 438
methoxy: COc1cccc(CCC(C)=O)c1 | COc1c[c]ccc1 + [CH2]CC(C)=O | 433